Conformers, computed (gas phase, atoms numbered as in the SMILES, hydrogens last, machine-learned potential, ±0.004 eV):

COC(=O)[C@H]1CN([N+](=O)[O-])CCO1

conformer: shape | ΔE (eV)
1: C1-O2-C3-O4 1°; O2-C3-C5-C6 55°; C6-N7-N8-O9 26° | 0.000
2: C1-O2-C3-O4 -2°; O2-C3-C5-C6 -172°; C6-N7-N8-O9 158° | 0.034
3: C1-O2-C3-O4 0°; O2-C3-C5-C6 -142°; C6-N7-N8-O9 -160° | 0.035
4: C1-O2-C3-O4 1°; O2-C3-C5-C6 69°; C6-N7-N8-O9 159° | 0.041
5: C1-O2-C3-O4 1°; O2-C3-C5-C6 -94°; C6-N7-N8-O9 -24° | 0.053

COC(=O)N1CCO[C@H](Br)C1

1: C1-O2-C3-O4 3°; O2-C3-N5-C6 174° | 0.000
2: C1-O2-C3-O4 -1°; O2-C3-N5-C6 10° | 0.027
3: C1-O2-C3-O4 -1°; O2-C3-N5-C6 173° | 0.138
4: C1-O2-C3-O4 1°; O2-C3-N5-C6 -10° | 0.147
5: C1-O2-C3-O4 -1°; O2-C3-N5-C6 13° | 0.149

COC(=O)N1CCO[C@H](C(C)C)C1

1: C1-O2-C3-O4 2°; O2-C3-N5-C6 -12°; O8-C9-C10-C11 58° | 0.000
2: C1-O2-C3-O4 -1°; O2-C3-N5-C6 172°; O8-C9-C10-C11 -177° | 0.002
3: C1-O2-C3-O4 1°; O2-C3-N5-C6 -12°; O8-C9-C10-C11 64° | 0.026

COC(=O)N1CCO[C@H](C2CC2)C1

1: C1-O2-C3-O4 -1°; O2-C3-N5-C6 171°; O8-C9-C10-C11 82° | 0.000
2: C1-O2-C3-O4 1°; O2-C3-N5-C6 -13°; O8-C9-C10-C11 152° | 0.002
3: C1-O2-C3-O4 -1°; O2-C3-N5-C6 173°; O8-C9-C10-C11 -36° | 0.010
4: C1-O2-C3-O4 1°; O2-C3-N5-C6 -169°; O8-C9-C10-C11 84° | 0.010
5: C1-O2-C3-O4 -1°; O2-C3-N5-C6 16°; O8-C9-C10-C11 154° | 0.010

COC(=O)N1CCO[C@H](Cc2ccccc2)C1

1: C1-O2-C3-O4 -2°; O2-C3-N5-C6 170°; O8-C9-C10-C11 174°; C9-C10-C11-C12 101° | 0.000
2: C1-O2-C3-O4 1°; O2-C3-N5-C6 -13°; O8-C9-C10-C11 172°; C9-C10-C11-C12 -78° | 0.012
3: C1-O2-C3-O4 1°; O2-C3-N5-C6 -12°; O8-C9-C10-C11 -68°; C9-C10-C11-C12 -104° | 0.028
4: C1-O2-C3-O4 0°; O2-C3-N5-C6 18°; O8-C9-C10-C11 -71°; C9-C10-C11-C12 73° | 0.039

COC(=O)N1CCO[C@H](N(C)C)C1

1: C1-O2-C3-O4 -1°; O2-C3-N5-C6 170°; O8-C9-N10-C11 -58° | 0.000
2: C1-O2-C3-O4 1°; O2-C3-N5-C6 -14°; O8-C9-N10-C11 -59° | 0.008
3: C1-O2-C3-O4 1°; O2-C3-N5-C6 -9°; O8-C9-N10-C11 60° | 0.081
4: C1-O2-C3-O4 -2°; O2-C3-N5-C6 173°; O8-C9-N10-C11 60° | 0.085
5: C1-O2-C3-O4 0°; O2-C3-N5-C6 -176°; O8-C9-N10-C11 58° | 0.089